Conformers of Cc1cc(CC(C)(C)CO[C@@H]2CC[C@@H]3OCN[C@H]3O2)co1 (calculated, gas phase, atoms numbered as in the SMILES, hydrogens last, ±0.4 kJ/mol):

{"conformer": "1", "shape": "C3-C4-C5-C6 79°; C4-C5-C6-C7 64°; C5-C6-C9-O10 -54°; C6-C9-O10-C11 -175°; C9-O10-C11-C12 -170°; O10 on C11 axial; O15 on C14 equatorial; N17 on C18 equatorial", "delta_e_kj_per_mol": 0.00}
{"conformer": "2", "shape": "C3-C4-C5-C6 80°; C4-C5-C6-C7 -179°; C5-C6-C9-O10 178°; C6-C9-O10-C11 -176°; C9-O10-C11-C12 -172°; O10 on C11 axial; O15 on C14 equatorial; N17 on C18 equatorial", "delta_e_kj_per_mol": 5.53}
{"conformer": "3", "shape": "C3-C4-C5-C6 -79°; C4-C5-C6-C7 61°; C5-C6-C9-O10 -179°; C6-C9-O10-C11 -172°; C9-O10-C11-C12 -170°; O10 on C11 axial; O15 on C14 equatorial; N17 on C18 equatorial", "delta_e_kj_per_mol": 6.02}
{"conformer": "4", "shape": "C3-C4-C5-C6 82°; C4-C5-C6-C7 -59°; C5-C6-C9-O10 -178°; C6-C9-O10-C11 -174°; C9-O10-C11-C12 -172°; O10 on C11 axial; O15 on C14 equatorial; N17 on C18 equatorial", "delta_e_kj_per_mol": 6.04}